Distorted molecules: calculated positions (Å) and forces (eV/Å, ±0.009); atoms in the order of the SMILES, hydrogens last

C=CC/C(=C\OC)C1CC1

Energy above the relaxed shape: 0.850 eV

24
positions, forces
C -0.218 -1.918 2.858 -0.883 1.912 0.781
C -0.119 -0.637 2.423 1.458 -2.208 -2.013
C 0.847 -0.341 1.215 -1.911 1.900 1.592
C 0.023 0.011 0.013 0.435 -0.209 -0.745
C -0.106 1.273 -0.443 0.318 -1.175 1.266
O 0.367 2.339 0.199 1.104 -0.547 3.090
C 0.340 3.555 -0.411 1.709 1.126 -2.293
C -0.532 -1.154 -0.749 -1.319 0.755 0.711
C 0.279 -1.903 -1.726 3.101 -1.048 0.117
C -0.734 -1.042 -2.224 -3.228 1.068 -2.228
H -0.914 -2.144 3.650 -0.207 -0.100 0.079
H 0.375 -2.740 2.540 0.641 -0.244 -0.474
H -0.817 0.144 2.671 0.026 0.120 0.394
H 1.411 0.554 1.484 0.312 -0.163 -0.017
H 1.492 -1.149 0.987 0.569 -0.910 0.058
H -0.665 1.545 -1.259 -1.340 0.090 -2.101
H 0.714 4.415 0.199 -0.186 -1.252 -0.130
H -0.632 3.788 -0.748 -1.368 0.440 -0.311
H 0.972 3.461 -1.348 -0.427 0.604 0.835
H -1.325 -1.719 -0.241 0.515 0.217 -0.091
H 0.218 -2.958 -1.849 -0.414 -0.622 0.156
H 1.303 -1.579 -1.874 0.005 0.146 0.194
H -1.636 -1.514 -2.680 0.706 0.300 0.679
H -0.527 -0.127 -2.780 0.384 -0.199 0.451

CC#C/C=C/N(C)Cc1ccc(C(F)(F)F)cc1

Energy above the relaxed shape: 6.883 eV

32
positions, forces
C 1.924 5.699 0.505 2.451 5.679 -0.123
C 1.257 4.595 -0.012 -4.792 -6.993 -3.874
C 0.626 3.600 -0.584 5.054 7.865 4.502
C 0.099 2.443 -1.053 -14.034 15.030 4.338
C 0.586 1.477 -1.377 13.364 -20.440 -6.424
N 0.112 0.235 -2.039 0.621 3.969 0.921
C -1.247 0.301 -2.204 -4.225 -5.934 2.977
C 0.719 -0.976 -1.713 3.775 0.103 2.721
C 0.287 -1.775 -0.479 -1.265 2.235 2.363
C 0.288 -0.977 0.821 -0.057 -3.683 -4.260
C -0.184 -1.683 1.861 -1.071 0.333 3.798
C -0.800 -2.984 1.713 -0.498 2.554 5.112
C -1.518 -3.544 3.026 7.170 -1.479 -0.941
F -0.708 -3.190 4.154 -1.857 0.018 -1.515
F -2.711 -3.321 3.196 -4.578 2.582 0.953
F -1.451 -4.877 3.014 0.657 -1.094 -0.258
C -0.870 -3.643 0.571 0.866 2.156 0.248
C -0.364 -3.033 -0.519 2.482 4.419 1.339
H 2.882 5.438 1.047 -1.337 0.255 -0.162
H 1.316 6.574 1.048 0.958 -2.495 -0.570
H 2.356 6.431 -0.367 -0.872 -1.921 1.446
H -1.091 2.447 -1.146 2.196 0.313 0.190
H 1.760 1.324 -1.267 -2.255 0.458 -0.213
H -1.795 -0.585 -2.689 1.689 0.538 0.210
H -1.909 0.256 -1.242 1.300 0.438 -0.737
H -1.643 1.029 -2.725 -1.081 4.303 -2.642
H 1.882 -0.771 -1.726 -2.014 -0.214 0.689
H 0.701 -1.616 -2.479 -0.755 -2.378 -3.375
H 0.652 0.007 0.748 0.441 0.977 0.568
H -0.162 -1.194 2.943 -0.208 -1.236 -2.405
H -1.310 -4.523 0.547 -1.974 -4.032 -0.385
H -0.368 -3.493 -1.381 -0.150 -2.328 -4.493

[SiH3]/N=C/C=C\CCl

Energy above the relaxed shape: 3.498 eV

15
positions, forces
Si -2.208 1.982 -0.606 0.231 2.995 -2.245
N -0.596 1.465 -0.876 -2.009 2.500 -1.064
C -0.161 0.457 -0.293 0.506 -0.648 0.401
C 1.154 0.160 -0.563 6.291 -6.298 -0.356
C 1.826 -1.273 0.009 -0.296 9.902 -5.481
C 1.175 -1.840 1.069 2.431 -3.722 5.304
Cl 0.879 -3.498 0.436 -0.369 -1.035 0.312
H -2.939 1.431 0.391 -1.367 -1.882 2.169
H -2.190 3.425 -0.117 0.182 -0.565 -0.542
H -2.994 1.889 -1.887 0.357 0.031 0.415
H -0.730 -0.169 0.345 -0.637 -0.678 0.847
H 1.703 0.683 -1.463 -1.184 -0.990 2.180
H 2.877 -1.364 -0.386 -1.400 -0.672 0.935
H 0.273 -1.547 1.543 -0.712 0.941 -0.377
H 1.970 -1.966 2.047 -2.023 0.122 -2.499

C(/C=C/C1CC1)=C\c1cccs1

Energy above the relaxed shape: 9.816 eV

24
positions, forces
C -0.278 0.434 0.014 -1.878 4.791 10.514
C 0.017 -0.256 -0.997 3.924 -2.007 -12.189
C 0.605 0.353 -2.292 -6.467 7.221 13.629
C 0.914 -0.028 -3.469 -8.368 0.842 -9.456
C 2.144 -0.483 -3.574 9.828 1.082 -9.989
C 1.147 -1.396 -3.659 -2.025 -11.701 3.012
C -0.694 -0.264 1.196 0.465 -1.357 -0.157
C -0.948 0.324 2.534 -1.999 -1.764 1.287
C -1.516 -0.379 3.701 3.219 -0.861 1.342
C -1.465 0.299 4.985 1.164 6.300 -8.345
C -1.508 1.907 4.616 1.818 -5.484 -2.088
S -0.993 1.967 2.954 0.003 1.282 0.123
H -0.082 1.557 0.277 -0.372 -1.977 -1.448
H -0.179 -1.309 -1.063 0.049 -0.359 0.267
H 0.492 1.653 -2.181 0.660 -3.592 -0.095
H 0.232 0.218 -4.411 1.738 0.813 1.908
H 2.719 -0.210 -2.831 3.248 0.133 3.680
H 2.651 -0.277 -4.649 -0.636 -0.193 2.558
H 1.234 -2.041 -2.622 -0.975 1.268 -2.482
H 0.831 -2.208 -4.497 0.986 2.841 1.628
H -0.674 -1.484 1.094 -0.354 3.223 0.605
H -1.339 -1.479 3.827 -0.792 0.812 -0.780
H -2.000 0.313 5.779 -3.068 -1.759 5.541
H -1.338 2.836 5.096 -0.165 0.445 0.936

FC(F)(F)/C=C/c1ccco1

Energy above the relaxed shape: 0.879 eV

16
positions, forces
F -2.227 -2.927 1.198 -0.720 -1.127 -0.615
C -2.105 -1.660 1.468 -0.165 0.861 3.005
F -1.538 -1.605 2.701 -0.213 0.018 0.132
F -3.360 -1.108 1.641 1.295 -0.641 -0.788
C -1.248 -0.979 0.528 -4.050 -0.310 -4.836
C -0.162 -0.337 0.750 3.845 2.308 2.171
C 0.664 0.440 -0.183 -3.065 -2.089 0.368
C 1.827 1.048 -0.126 3.678 2.519 2.912
C 2.093 1.637 -1.376 -1.067 -0.889 -2.201
C 1.048 1.180 -2.196 1.541 1.694 -0.534
O 0.161 0.526 -1.427 -0.507 -0.557 -1.472
H -1.753 -0.952 -0.525 1.217 -0.121 1.832
H 0.225 -0.279 1.789 -0.256 -0.254 -0.720
H 2.467 1.288 0.793 -1.233 -0.842 -1.434
H 2.941 2.225 -1.703 -0.168 -0.197 0.196
H 0.880 1.328 -3.311 -0.132 -0.375 1.987

C=C[C@H](CC(=O)O)O/C=C/c1ccncc1

Energy above the relaxed shape: 2.596 eV

29
positions, forces
C 0.806 -2.163 1.575 2.796 -2.364 2.171
C 0.143 -2.182 0.475 -2.186 1.887 -3.373
C -1.177 -1.355 0.236 0.292 -4.432 -1.370
C -2.363 -2.355 0.349 0.619 0.169 -3.147
C -2.562 -2.823 1.691 -2.985 -3.012 -1.060
O -2.283 -2.272 2.680 0.928 1.130 2.639
O -3.325 -4.053 1.696 1.212 1.854 3.096
O -1.330 -0.846 -1.071 2.988 2.872 0.496
C -0.421 0.323 -1.266 -0.685 -2.801 3.413
C 0.467 0.888 -0.367 -3.137 -1.389 -3.190
C 1.137 2.080 -0.813 0.008 0.012 0.072
C 0.752 2.866 -1.931 6.113 2.435 4.211
C 1.631 4.040 -2.094 -1.427 0.098 -3.150
N 2.766 4.442 -1.503 -2.049 -3.369 2.323
C 2.951 3.561 -0.422 3.729 2.069 1.095
C 2.252 2.429 -0.019 -0.228 2.289 -2.566
H 0.422 -1.630 2.406 -0.042 0.317 0.897
H 1.691 -2.907 1.719 -1.506 1.802 -0.171
H 0.544 -2.600 -0.432 -0.122 -0.604 -0.148
H -1.267 -0.651 0.966 -0.312 2.258 1.897
H -2.171 -3.276 -0.295 -0.262 1.346 0.551
H -3.259 -1.816 -0.084 0.704 -0.827 0.751
H -3.434 -4.138 2.723 0.036 -0.201 -2.667
H -0.603 0.563 -2.241 -0.012 1.164 -2.218
H 0.581 0.466 0.591 0.382 -0.158 0.875
H -0.048 2.781 -2.520 -2.887 -0.546 -1.983
H 1.391 4.679 -2.985 -0.051 -0.579 0.863
H 3.911 3.886 0.183 -2.002 -0.913 -1.055
H 2.611 1.848 0.784 0.086 -0.508 0.750

C#CC[C@H](C#N)CC(F)F

Energy above the relaxed shape: 0.138 eV

17
positions, forces
C 2.107 -1.628 1.719 2.139 -0.060 2.338
C 1.298 -1.667 0.863 -2.053 0.023 -2.313
C 0.272 -1.640 -0.192 0.951 -0.404 0.617
C -0.573 -0.406 -0.086 -1.467 1.191 -0.062
C -1.667 -0.485 -1.077 -1.131 0.046 -1.407
N -2.484 -0.502 -1.921 1.277 -0.009 1.416
C 0.198 0.898 -0.299 0.494 -0.271 -0.641
C -0.590 2.161 -0.158 -0.806 -0.505 -0.206
F -1.070 2.227 1.118 0.003 0.332 -0.125
F 0.203 3.232 -0.387 0.003 -0.011 0.202
H 2.829 -1.657 2.508 -0.193 0.067 -0.250
H -0.349 -2.516 -0.079 -0.196 -0.246 -0.111
H 0.748 -1.679 -1.167 0.035 -0.061 -0.153
H -1.066 -0.330 0.889 0.196 -0.255 0.008
H 0.622 0.912 -1.303 0.100 -0.095 -0.031
H 1.009 0.915 0.408 0.391 0.117 0.321
H -1.442 2.205 -0.859 0.255 0.142 0.397

N#C[C@](N)(CN)B(O)O

Energy above the relaxed shape: 0.312 eV

17
positions, forces
N -0.174 -0.866 2.656 0.403 -1.682 3.727
C -0.337 -0.439 1.627 0.004 2.537 -5.095
C -0.448 0.196 0.206 -1.750 -2.094 1.702
N -1.793 0.780 0.063 0.808 0.198 -0.426
C -0.373 -1.006 -0.767 1.472 0.592 0.513
N 0.941 -1.669 -0.594 -0.022 -0.114 -0.556
B 0.712 1.250 0.000 -0.315 0.982 -0.321
O 0.339 2.553 0.221 1.877 0.722 -0.059
O 1.914 0.896 -0.474 0.073 -0.260 0.129
H -1.762 1.701 0.454 -0.217 0.486 0.120
H -2.510 0.258 0.536 0.018 -0.241 0.131
H -1.184 -1.680 -0.602 -0.771 -0.334 0.095
H -0.430 -0.582 -1.761 -0.030 -0.109 -0.278
H 1.096 -2.342 -1.343 -0.039 0.220 0.238
H 0.998 -2.186 0.278 -0.185 0.122 -0.041
H 1.124 3.169 0.118 -1.504 -1.131 0.128
H 1.898 -0.082 -0.588 0.178 0.104 -0.004